Distorted molecules: calculated positions (Å) and forces (eV/Å, ±0.009); atoms in the order of the SMILES, hydrogens last

c1ccc([C@@H]2O[C@H]2C2CC2)cc1

Energy above the relaxed shape: 2.330 eV

atom x y z Fx Fy Fz
C1 2.099 2.432 2.467 -2.334 -1.261 -8.445
C2 1.076 1.597 2.768 0.975 0.879 8.202
C3 0.243 0.984 2.015 -1.003 -2.718 -7.628
C4 0.556 1.036 0.541 -4.662 -3.406 3.979
C5 -0.265 0.221 -0.424 0.001 2.916 -0.634
O6 -1.538 -0.323 0.062 1.280 0.275 -0.722
C7 -0.437 -1.190 -0.373 -0.016 -0.692 3.154
C8 -0.710 -2.064 -1.485 0.567 -1.565 -0.955
C9 -2.059 -2.787 -1.554 0.699 -0.532 -0.192
C10 -1.756 -1.649 -2.469 1.417 -1.429 -2.659
C11 1.503 1.828 0.181 3.984 4.880 -4.696
C12 2.249 2.650 1.038 -0.708 -1.983 3.830
H13 2.662 2.928 3.061 3.402 2.923 4.250
H14 0.890 1.423 3.890 0.394 0.346 -1.467
H15 -0.442 0.218 2.244 -0.964 -0.277 0.895
H16 -0.291 0.811 -1.387 -0.404 -1.184 0.681
H17 0.015 -1.647 0.555 -0.261 0.166 -1.187
H18 0.202 -2.677 -1.788 -1.442 0.972 0.081
H19 -1.996 -3.815 -1.940 -0.251 0.690 0.171
H20 -2.766 -2.613 -0.761 -0.015 0.023 0.087
H21 -2.232 -0.731 -2.364 -0.750 1.307 0.704
H22 -1.522 -1.819 -3.561 -0.374 -0.201 1.405
H23 1.709 2.112 -0.945 -0.531 -1.153 1.990
H24 3.014 3.277 0.718 0.992 1.020 -0.842

Bond to hydrogen, length, relaxed length, force on H away from its neighbour:
C1–H13 0.957 1.080 6.154
C2–H14 1.151 1.082 -1.547
C3–H15 1.053 1.082 1.023
C5–H16 1.130 1.085 -1.190
C7–H17 1.129 1.086 -1.147
C8–H18 1.140 1.082 -1.698
C9–H19 1.100 1.078 -0.719
C9–H20 1.077 1.080 0.078
C10–H21 1.039 1.080 1.569
C10–H22 1.130 1.078 -1.405
C11–H23 1.179 1.083 -2.270
C12–H24 1.040 1.081 1.604

O=C1OC[C@@H]([C@H]2CO2)[C@H]1F

Energy above the relaxed shape: 0.723 eV

atom x y z Fx Fy Fz
O1 -2.656 -1.283 1.213 0.025 -0.110 0.007
C2 -1.945 -0.477 0.699 -0.145 0.696 0.096
O3 -1.687 0.745 1.219 -0.039 0.043 0.135
C4 -0.746 1.452 0.383 0.100 0.017 0.028
C5 -0.038 0.376 -0.442 -0.072 0.592 0.158
C6 1.101 -0.228 0.332 -0.075 0.040 -0.016
C7 2.331 -0.641 -0.329 0.028 0.031 -0.021
O8 2.266 0.594 0.399 0.003 -0.060 -0.022
C9 -1.178 -0.609 -0.615 -2.587 7.873 1.243
F10 -0.827 -1.743 -0.802 3.046 -9.807 -1.636
H11 -1.297 2.153 -0.241 -0.009 0.008 -0.020
H12 -0.068 1.996 1.034 -0.032 0.017 0.013
H13 0.335 0.775 -1.384 0.009 0.008 0.002
H14 0.840 -0.705 1.273 0.009 -0.002 0.015
H15 2.411 -0.530 -1.404 0.003 -0.002 0.024
H16 2.949 -1.404 0.122 0.019 -0.011 0.005
H17 -1.840 -0.315 -1.432 -0.282 0.665 -0.008

Bond to hydrogen, length, relaxed length, force on H away from its neighbour:
C4–H11 1.088 1.088 0.021
C4–H12 1.086 1.086 -0.004
C5–H13 1.089 1.089 0.004
C6–H14 1.087 1.087 0.012
C7–H15 1.084 1.084 -0.024
C7–H16 1.081 1.081 0.021
C9–H17 1.092 1.092 0.356